Calculated conformers (gas phase, atoms numbered as in the SMILES, hydrogens last, ±0.004 eV):

CCc1cc2c(c3c(C)cccc13)[C@@H]([N+](=O)[O-])[C@H](C(F)F)CN2:

| conformer | shape | relative energy (eV) |
| --- | --- | --- |
| 1 | C1-C2-C3-C4 100°; C6-C14-N15-O16 -158°; C14-C18-C19-F20 177° | 0.000 |
| 2 | C1-C2-C3-C4 100°; C6-C14-N15-O16 31°; C14-C18-C19-F20 178° | 0.101 |
| 3 | C1-C2-C3-C4 -1°; C6-C14-N15-O16 -154°; C14-C18-C19-F20 -65° | 0.116 |
| 4 | C1-C2-C3-C4 99°; C6-C14-N15-O16 30°; C14-C18-C19-F20 -48° | 0.156 |
| 5 | C1-C2-C3-C4 -101°; C6-C14-N15-O16 -153°; C14-C18-C19-F20 -48° | 0.157 |

C[C@@H](CO)C[C@@H](NN)c1ncoc1[C@@H](Br)CO:

| conformer | shape | relative energy (eV) |
| --- | --- | --- |
| 1 | C1-C2-C3-O4 -180°; C2-C3-O4-H24 171°; C1-C2-C5-C6 -52°; C2-C5-C6-N7 173°; C5-C6-N7-N8 -164°; hydrogen bond O17-H···O4 1.88 Å | 0.000 |
| 2 | C1-C2-C3-O4 48°; C2-C3-O4-H24 165°; C1-C2-C5-C6 -75°; C2-C5-C6-N7 149°; C5-C6-N7-N8 -165° | 0.063 |
| 3 | C1-C2-C3-O4 -58°; C2-C3-O4-H24 -177°; C1-C2-C5-C6 99°; C2-C5-C6-N7 -58°; C5-C6-N7-N8 -62° | 0.171 |
| 4 | C1-C2-C3-O4 -63°; C2-C3-O4-H24 -64°; C1-C2-C5-C6 -57°; C2-C5-C6-N7 168°; C5-C6-N7-N8 -71° | 0.172 |
| 5 | C1-C2-C3-O4 -67°; C2-C3-O4-H24 175°; C1-C2-C5-C6 -53°; C2-C5-C6-N7 173°; C5-C6-N7-N8 -70° | 0.234 |

C[C@@H](CO)C[C@@H](NN)c1ncoc1[C@H](Br)CO:

| conformer | shape | relative energy (eV) |
| --- | --- | --- |
| 1 | C1-C2-C3-O4 -166°; C2-C3-O4-H24 -66°; C1-C2-C5-C6 170°; C2-C5-C6-N7 81°; C5-C6-N7-N8 61° | 0.000 |
| 2 | C1-C2-C3-O4 -167°; C2-C3-O4-H24 174°; C1-C2-C5-C6 173°; C2-C5-C6-N7 -180°; C5-C6-N7-N8 -60° | 0.037 |
| 3 | C1-C2-C3-O4 -61°; C2-C3-O4-H24 -63°; C1-C2-C5-C6 59°; C2-C5-C6-N7 53°; C5-C6-N7-N8 55° | 0.161 |
| 4 | C1-C2-C3-O4 -178°; C2-C3-O4-H24 61°; C1-C2-C5-C6 64°; C2-C5-C6-N7 52°; C5-C6-N7-N8 66° | 0.182 |
| 5 | C1-C2-C3-O4 -173°; C2-C3-O4-H24 -178°; C1-C2-C5-C6 74°; C2-C5-C6-N7 162°; C5-C6-N7-N8 64°; hydrogen bond N8-H···N10 2.27 Å | 0.184 |

C[C@@H](CO)C[C@H](NN)c1ncoc1[C@H](Br)CO:

| conformer | shape | relative energy (eV) |
| --- | --- | --- |
| 1 | C1-C2-C3-O4 64°; C2-C3-O4-H24 78°; C1-C2-C5-C6 168°; C2-C5-C6-N7 -162°; C5-C6-N7-N8 176°; hydrogen bond O4-H···N10 2.04 Å | 0.000 |
| 2 | C1-C2-C3-O4 -69°; C2-C3-O4-H24 172°; C1-C2-C5-C6 -54°; C2-C5-C6-N7 -65°; C5-C6-N7-N8 -78° | 0.076 |
| 3 | C1-C2-C3-O4 55°; C2-C3-O4-H24 -174°; C1-C2-C5-C6 -71°; C2-C5-C6-N7 -169°; C5-C6-N7-N8 175° | 0.098 |
| 4 | C1-C2-C3-O4 73°; C2-C3-O4-H24 -70°; C1-C2-C5-C6 -174°; C2-C5-C6-N7 -54°; C5-C6-N7-N8 -63°; hydrogen bond N8-H···N10 2.21 Å | 0.118 |
| 5 | C1-C2-C3-O4 -56°; C2-C3-O4-H24 -171°; C1-C2-C5-C6 -178°; C2-C5-C6-N7 -52°; C5-C6-N7-N8 178° | 0.196 |

C=Cc1cccc(CO)n1:

| conformer | shape | relative energy (eV) |
| --- | --- | --- |
| 1 | C1-C2-C3-C4 180°; C6-C7-C8-O9 179°; C7-C8-O9-H19 1°; hydrogen bond O9-H···N10 1.97 Å | 0.000 |
| 2 | C1-C2-C3-C4 -4°; C6-C7-C8-O9 -180°; C7-C8-O9-H19 0°; hydrogen bond O9-H···N10 1.97 Å | 0.032 |
| 3 | C1-C2-C3-C4 -179°; C6-C7-C8-O9 0°; C7-C8-O9-H19 -179° | 0.092 |
| 4 | C1-C2-C3-C4 -2°; C6-C7-C8-O9 0°; C7-C8-O9-H19 -179° | 0.119 |

C#C[C@@H]1CC[C@@H]2CCC[C@@H](S(N)(=O)=O)C[C@@H]2C1:

| conformer | shape | relative energy (eV) |
| --- | --- | --- |
| 1 | C9-C10-S11-N12 61°; C10-S11-N12-H32 117°; C2 on C3 equatorial; C7 on C6 axial; C15 on C16 equatorial | 0.000 |
| 2 | C9-C10-S11-N12 -176°; C10-S11-N12-H32 117°; C2 on C3 equatorial; C7 on C6 axial; C15 on C16 equatorial | 0.000 |
| 3 | C9-C10-S11-N12 -62°; C10-S11-N12-H32 119°; C2 on C3 equatorial; C7 on C6 axial; C15 on C16 equatorial | 0.003 |
| 4 | C9-C10-S11-N12 -60°; C10-S11-N12-H32 -114°; C2 on C3 equatorial; C7 on C6 axial; C15 on C16 equatorial | 0.043 |
| 5 | C9-C10-S11-N12 -172°; C10-S11-N12-H32 116°; C2 on C3 equatorial; C7 on C6 axial; C15 on C16 equatorial | 0.062 |